Conformers, calculated (gas phase, atoms numbered as in the SMILES, hydrogens last, ±0.1 kcal/mol)

O=C[C@@H]1COCCC[C@H]1OC(F)(F)F

conformer: shape | energy above the lowest (kcal/mol)
1: O1-C2-C3-C4 136°; C8-C9-O10-C11 -129°; C9-O10-C11-F12 61° | 0.00
2: O1-C2-C3-C4 9°; C8-C9-O10-C11 -103°; C9-O10-C11-F12 -64° | 2.13
3: O1-C2-C3-C4 111°; C8-C9-O10-C11 -142°; C9-O10-C11-F12 -58° | 2.35
4: O1-C2-C3-C4 -4°; C8-C9-O10-C11 -98°; C9-O10-C11-F12 -64° | 2.70

O=C[C@@H]1COCS[C@@H]1S(=O)(=O)CC(F)F

1: O1-C2-C3-C4 -46°; S7-C8-S9-O10 -45°; C8-S9-C12-C13 78°; S9-C12-C13-F14 -71°; C2 on C3 axial; S9 on C8 equatorial | 0.00
2: O1-C2-C3-C4 -105°; S7-C8-S9-O10 -58°; C8-S9-C12-C13 -71°; S9-C12-C13-F14 70°; C2 on C3 axial; S9 on C8 equatorial | 2.17
3: O1-C2-C3-C4 -51°; S7-C8-S9-O10 -50°; C8-S9-C12-C13 169°; S9-C12-C13-F14 -168°; C2 on C3 axial; S9 on C8 equatorial | 3.14
4: O1-C2-C3-C4 165°; S7-C8-S9-O10 -131°; C8-S9-C12-C13 -75°; S9-C12-C13-F14 -173° | 3.79
5: O1-C2-C3-C4 -19°; S7-C8-S9-O10 -164°; C8-S9-C12-C13 162°; S9-C12-C13-F14 -174° | 4.71

O=C[C@@H]1CS[C@@H](NO)C[C@@]2(O[C@@]3(O)CCCNC3)CCC[C@H]12

1: O1-C2-C3-C4 -9°; S5-C6-N7-O8 -178°; C6-N7-O8-H29 123°; C9-C10-O11-C12 82°; C10-O11-C12-O13 72°; O11 on C12 equatorial; O13 on C12 axial | 0.00
2: O1-C2-C3-C4 -153°; S5-C6-N7-O8 -178°; C6-N7-O8-H29 123°; C9-C10-O11-C12 83°; C10-O11-C12-O13 -34°; O11 on C12 equatorial; O13 on C12 axial | 1.56
3: O1-C2-C3-C4 -9°; S5-C6-N7-O8 55°; C6-N7-O8-H29 132°; C9-C10-O11-C12 83°; C10-O11-C12-O13 72°; O11 on C12 equatorial; O13 on C12 axial | 2.38
4: O1-C2-C3-C4 -7°; S5-C6-N7-O8 57°; C6-N7-O8-H29 126°; C9-C10-O11-C12 25°; C10-O11-C12-O13 -90°; hydrogen bond O13-H···O1 2.19 Å | 2.80
5: O1-C2-C3-C4 7°; S5-C6-N7-O8 -66°; C6-N7-O8-H29 77°; C9-C10-O11-C12 87°; C10-O11-C12-O13 71°; O11 on C12 axial; O13 on C12 equatorial | 6.05

O=C[C@@H]1CS[C@@H](O)C[C@@H]1OC(F)(F)F

1: O1-C2-C3-C4 -29°; S5-C6-O7-H20 -51°; C8-C9-O10-C11 129°; C9-O10-C11-F12 -62°; C2 on C3 axial; O7 on C6 axial; O10 on C9 equatorial | 0.00
2: O1-C2-C3-C4 -10°; S5-C6-O7-H20 -64°; C8-C9-O10-C11 101°; C9-O10-C11-F12 -57°; C2 on C3 equatorial; O7 on C6 equatorial; O10 on C9 axial | 1.41
3: O1-C2-C3-C4 -13°; S5-C6-O7-H20 -65°; C8-C9-O10-C11 70°; C9-O10-C11-F12 -78°; C2 on C3 equatorial; O7 on C6 equatorial; O10 on C9 axial | 2.06